# Reaction thermochemistry, calculated (gas phase, 298.15 K, ±2 kJ/mol)

| reaction | type | reaction enthalpy (kJ/mol) |
| --- | --- | --- |
| CC(O)C(O)CF → CC(=O)C(O)CF + [H][H] | reverse of the hydrogenation of the C=O bond | 64 |
| CC(=O)C(=O)CF + [H][H] → CC(=O)C(O)CF | reverse of the loss of hydrogen from the alcohol | -96 |
| CC(=O)C(O)C(F)Cl + Cl → CC(=O)C(O)CF + ClCl | reverse of the chlorination of a saturated carbon | 124 |
| COC(C)(O)C(O)CF → CC(=O)C(O)CF + CO | reverse of the addition of methanol to the carbonyl group | 39 |